## Proton affinities (computed, isolated molecules, 298.15 K, ±0.5 kcal/mol)

### CB(C)Cc1ccncc1

| ion formed | atom | proton affinity (kcal/mol) |
| --- | --- | --- |
| CB(C)Cc1cc[nH+]cc1 | N | 230.1 |

### COCCB(C)C

| ion formed | atom | proton affinity (kcal/mol) |
| --- | --- | --- |
| C[OH+]CCB(C)C | O | 198.3 |